Enthalpies of homolysis of CC1CC(=O)N(S)C1, computed (isolated molecules, 298.15 K, ±1.9 kJ/mol):

{"bond": "C-C", "radicals_formed": "[CH3] + O=C1C[CH]CN1S", "enthalpy_of_homolysis_kj_per_mol": 370.3}
{"bond": "N-S", "radicals_formed": "CC1C[N]C(=O)C1 + [SH]", "enthalpy_of_homolysis_kj_per_mol": 297.7}
{"bond": "C-H", "radicals_formed": "[CH2]C1CC(=O)N(S)C1 + [H]", "enthalpy_of_homolysis_kj_per_mol": 426.0}
{"bond": "C-H", "radicals_formed": "C[C]1CC(=O)N(S)C1 + [H]", "enthalpy_of_homolysis_kj_per_mol": 403.7}
{"bond": "C-H", "radicals_formed": "CC1[CH]C(=O)N(S)C1 + [H]", "enthalpy_of_homolysis_kj_per_mol": 399.3}
{"bond": "S-H", "radicals_formed": "CC1CC(=O)N([S])C1 + [H]", "enthalpy_of_homolysis_kj_per_mol": 312.4}
{"bond": "C-H", "radicals_formed": "CC1[CH]N(S)C(=O)C1 + [H]", "enthalpy_of_homolysis_kj_per_mol": 397.2}